## Calculated geometry and vibrations of Cc1ncnn1C(=O)O, C4H5N3O2 (isolated molecules, Å, at the energy minimum)

14
C4H5N3O2
C -1.4789 -1.1631 0.6361
C -0.6504 0.0593 0.5125
N -0.8552 1.2019 1.1311
C 0.1623 1.9966 0.6916
N 0.9854 1.4280 -0.1568
N 0.4592 0.1740 -0.2724
C 1.0777 -0.7765 -1.1241
O 0.6536 -1.8834 -1.2550
O 2.1472 -0.2856 -1.7294
H -1.8862 -1.4513 -0.3302
H -0.8816 -1.9983 0.9940
H -2.2839 -0.9542 1.3327
H 0.2927 3.0163 1.0080
H 2.2580 0.6364 -1.4382

Vibrational wavenumbers, cm⁻¹: 95, 137, 159, 214, 276, 348, 452, 561, 658, 688, 698, 699, 766, 776, 923, 970, 1014, 1074, 1127, 1191, 1226, 1289, 1324, 1374, 1419, 1441, 1481, 1486, 1519, 1586, 1880, 3069, 3141, 3174, 3275, 3627
Zero-point energy: 64.5 kcal/mol
Entropy at 298.15 K (vibrations below 60 cm^-1 counted as 60): 361.6 J/(mol K)
Rotational constants (GHz): 2.790, 1.731, 1.075